## Enthalpies of homolysis (computed, isolated molecules, 298.15 K, from a machine-learned potential, ±0.5 kcal/mol)

### CSCC(C)CSC

bond: radicals formed, enthalpy of homolysis (kcal/mol)
C-H: [CH2]C(CSC)CSC + [H], 102.3
C-H: CSC[C](C)CSC + [H], 94.7
C-H: CS[CH]C(C)CSC + [H], 93.4
C-H: [CH2]SCC(C)CSC + [H], 93.1
C-C: CSC[CH]CSC + [CH3], 86.4
C-C: [CH2]SC + C[CH]CSC, 79.5
C-S: C[S] + [CH2]C(C)CSC, 73.6
C-S: [CH3] + CSCC(C)C[S], 72.9

### C#CCC(N)CC#N

C-H: [C]#CCC(N)CC#N + [H], 133.4
C-C: [C]#C + [CH2]C(N)CC#N, 126.2
C-C: C#CCC([CH2])N + [C]#N, 121.9
N-H: C#CCC([NH])CC#N + [H], 101.6
C-H: C#CCC(N)[CH]C#N + [H], 94.0
C-H: C#CC[C](N)CC#N + [H], 92.8
C-H: C#C[CH]C(N)CC#N + [H], 90.3
C-N: C#CC[CH]CC#N + [NH2], 89.6
C-C: C#CC[CH]N + [CH2]C#N, 77.7
C-C: C#C[CH2] + N#CC[CH]N, 73.0

### C#CCC(N)CC=C

C-H: [C]#CCC(N)CC=C + [H], 133.1
C-C: [C]#C + [CH2]C(N)CC=C, 127.5
C-H: [CH]=CCC(N)CC#C + [H], 111.6
C-H: C#CCC(N)C[C]=C + [H], 107.8
N-H: C#CCC([NH])CC=C + [H], 101.8
C-C: C#CCC([CH2])N + [CH]=C, 101.7
C-H: C#CC[C](N)CC=C + [H], 91.6
C-H: C#C[CH]C(N)CC=C + [H], 91.1
C-N: C#CC[CH]CC=C + [NH2], 89.0
C-H: C#CCC(N)[CH]C=C + [H], 86.7
C-C: C#C[CH2] + C=CC[CH]N, 72.8
C-C: C#CC[CH]N + [CH2]C=C, 69.7

### C#CCC(N)CC=O

C-H: [C]#CCC(N)CC=O + [H], 133.3
C-C: [C]#C + [CH2]C(N)CC=O, 126.2
N-H: C#CCC([NH])CC=O + [H], 101.3
C-H: C#CCC(N)[CH]C=O + [H], 92.1
C-H: C#CC[C](N)CC=O + [H], 91.7
C-H: C#C[CH]C(N)CC=O + [H], 90.1
C-H: C#CCC(N)C[C]=O + [H], 89.8
C-N: C#CC[CH]CC=O + [NH2], 88.5
C-C: C#CCC([CH2])N + [CH]=O, 85.0
C-C: C#CC[CH]N + [CH2]C=O, 77.6
C-C: C#C[CH2] + N[CH]CC=O, 72.5

### C#CCC(N)CCC

C-H: [C]#CCC(N)CCC + [H], 133.2
C-C: [C]#C + [CH2]C(N)CCC, 126.8
C-H: C#CCC(N)CC[CH2] + [H], 101.9
N-H: C#CCC([NH])CCC + [H], 100.7
C-H: C#CCC(N)[CH]CC + [H], 99.7
C-H: C#CCC(N)C[CH]C + [H], 98.8
C-H: C#CC[C](N)CCC + [H], 91.9
C-H: C#C[CH]C(N)CCC + [H], 90.1
C-C: C#CCC(N)C[CH2] + [CH3], 89.1
C-C: C#CCC([CH2])N + [CH2]C, 89.1
C-N: C#CC[CH]CCC + [NH2], 88.1
C-C: C#CC[CH]N + [CH2]CC, 83.2
C-C: C#C[CH2] + CCC[CH]N, 73.2

### C#CCC(N)CF

C-H: [C]#CCC(N)CF + [H], 133.4
C-C: [C]#C + [CH2]C(N)CF, 125.6
C-F: C#CCC([CH2])N + [F], 113.4
N-H: C#CCC([NH])CF + [H], 101.5
C-H: C#CCC(N)[CH]F + [H], 100.3
C-H: C#CC[C](N)CF + [H], 91.8
C-H: C#C[CH]C(N)CF + [H], 89.7
C-N: C#CC[CH]CF + [NH2], 88.9
C-C: C#CC[CH]N + [CH2]F, 85.8
C-C: C#C[CH2] + N[CH]CF, 71.3

### C#CCC(N)CS

C-H: [C]#CCC(N)CS + [H], 133.0
C-C: [C]#C + [CH2]C(N)CS, 126.0
N-H: C#CCC([NH])CS + [H], 100.9
C-H: C#CCC(N)[CH]S + [H], 95.0
C-H: C#CC[C](N)CS + [H], 90.0
C-H: C#C[CH]C(N)CS + [H], 89.6
S-H: C#CCC(N)C[S] + [H], 86.9
C-N: C#CC[CH]CS + [NH2], 86.8
C-C: C#CC[CH]N + [CH2]S, 78.1
C-S: C#CCC([CH2])N + [SH], 75.9
C-C: C#C[CH2] + N[CH]CS, 71.4

### C#CCC(N)CSC

C-H: [C]#CCC(N)CSC + [H], 133.3
C-C: [C]#C + [CH2]C(N)CSC, 125.9
N-H: C#CCC([NH])CSC + [H], 100.8
C-H: C#CCC(N)[CH]SC + [H], 93.6
C-H: C#CCC(N)CS[CH2] + [H], 93.5
C-H: C#CC[C](N)CSC + [H], 90.2
C-H: C#C[CH]C(N)CSC + [H], 89.5
C-N: C#CC[CH]CSC + [NH2], 87.2
C-C: C#CC[CH]N + [CH2]SC, 76.6
C-S: C#CCC([CH2])N + C[S], 74.1
C-S: C#CCC(N)C[S] + [CH3], 73.4
C-C: C#C[CH2] + CSC[CH]N, 71.0